Calculated bond dissociation enthalpy by substituent (gas phase, 298.15 K, machine-learned potential, ±2 kJ/mol)

substituent	molecule	product	bond dissociation enthalpy (kJ/mol)
carbamoyl	CC(C)(C)c1cc(C(N)=O)[nH]n1	CC(C)(C)c1[c]c(C(N)=O)[nH]n1 + [H]	499
tert-butyl	CC(C)(C)c1cc(C(C)(C)C)[nH]n1	CC(C)(C)c1[c]c(C(C)(C)C)[nH]n1 + [H]	500
cyclopropyl	CC(C)(C)c1cc(C2CC2)[nH]n1	CC(C)(C)c1[c]c(C2CC2)[nH]n1 + [H]	500
dimethylamino	CN(C)c1cc(C(C)(C)C)n[nH]1	CN(C)c1[c]c(C(C)(C)C)n[nH]1 + [H]	500
isopropyl	CC(C)c1cc(C(C)(C)C)n[nH]1	CC(C)c1[c]c(C(C)(C)C)n[nH]1 + [H]	501
phenyl	CC(C)(C)c1cc(-c2ccccc2)[nH]n1	CC(C)(C)c1[c]c(-c2ccccc2)[nH]n1 + [H]	501
benzyl	CC(C)(C)c1cc(Cc2ccccc2)[nH]n1	CC(C)(C)c1[c]c(Cc2ccccc2)[nH]n1 + [H]	501
ethyl	CCc1cc(C(C)(C)C)n[nH]1	CCc1[c]c(C(C)(C)C)n[nH]1 + [H]	501
aminomethyl	CC(C)(C)c1cc(CN)[nH]n1	CC(C)(C)c1[c]c(CN)[nH]n1 + [H]	501
methyl	Cc1cc(C(C)(C)C)n[nH]1	Cc1[c]c(C(C)(C)C)n[nH]1 + [H]	501
acetyl	CC(=O)c1cc(C(C)(C)C)n[nH]1	CC(=O)c1[c]c(C(C)(C)C)n[nH]1 + [H]	502
hydroxymethyl	CC(C)(C)c1cc(CO)[nH]n1	CC(C)(C)c1[c]c(CO)[nH]n1 + [H]	502
vinyl	C=Cc1cc(C(C)(C)C)n[nH]1	C=Cc1[c]c(C(C)(C)C)n[nH]1 + [H]	502
amino	CC(C)(C)c1cc(N)[nH]n1	CC(C)(C)c1[c]c(N)[nH]n1 + [H]	502
H	CC(C)(C)c1cc[nH]n1	CC(C)(C)c1[c]c[nH]n1 + [H]	502
acetamido	CC(=O)Nc1cc(C(C)(C)C)n[nH]1	CC(=O)Nc1[c]c(C(C)(C)C)n[nH]1 + [H]	502
methoxy	COc1cc(C(C)(C)C)n[nH]1	COc1[c]c(C(C)(C)C)n[nH]1 + [H]	503
methylthio	CSc1cc(C(C)(C)C)n[nH]1	CSc1[c]c(C(C)(C)C)n[nH]1 + [H]	503
formyl	CC(C)(C)c1cc(C=O)[nH]n1	CC(C)(C)c1[c]c(C=O)[nH]n1 + [H]	503
hydroxy	CC(C)(C)c1cc(O)[nH]n1	CC(C)(C)c1[c]c(O)[nH]n1 + [H]	503
mercapto	CC(C)(C)c1cc(S)[nH]n1	CC(C)(C)c1[c]c(S)[nH]n1 + [H]	504
ethynyl	C#Cc1cc(C(C)(C)C)n[nH]1	C#Cc1[c]c(C(C)(C)C)n[nH]1 + [H]	505
methoxycarbonyl	COC(=O)c1cc(C(C)(C)C)n[nH]1	COC(=O)c1[c]c(C(C)(C)C)n[nH]1 + [H]	505
acetoxy	CC(=O)Oc1cc(C(C)(C)C)n[nH]1	CC(=O)Oc1[c]c(C(C)(C)C)n[nH]1 + [H]	506
carboxy	CC(C)(C)c1cc(C(=O)O)[nH]n1	CC(C)(C)c1[c]c(C(=O)O)[nH]n1 + [H]	506
bromo	CC(C)(C)c1cc(Br)[nH]n1	CC(C)(C)c1[c]c(Br)[nH]n1 + [H]	506
trifluoromethyl	CC(C)(C)c1cc(C(F)(F)F)[nH]n1	CC(C)(C)c1[c]c(C(F)(F)F)[nH]n1 + [H]	506
methylsulfonyl	CC(C)(C)c1cc(S(C)(=O)=O)[nH]n1	CC(C)(C)c1[c]c(S(C)(=O)=O)[nH]n1 + [H]	507
chloro	CC(C)(C)c1cc(Cl)[nH]n1	CC(C)(C)c1[c]c(Cl)[nH]n1 + [H]	507
cyano	CC(C)(C)c1cc(C#N)[nH]n1	CC(C)(C)c1[c]c(C#N)[nH]n1 + [H]	507
fluoro	CC(C)(C)c1cc(F)[nH]n1	CC(C)(C)c1[c]c(F)[nH]n1 + [H]	508
nitro	CC(C)(C)c1cc([N+](=O)[O-])[nH]n1	CC(C)(C)c1[c]c([N+](=O)[O-])[nH]n1 + [H]	510

substituent	molecule	product	bond dissociation enthalpy (kJ/mol)
isopropyl	CCC(NC(=O)c1ccccc1)C(C)C	CCC(NC(=O)c1c[c]ccc1)C(C)C + [H]	470
aminomethyl	CCC(CN)NC(=O)c1ccccc1	CCC(CN)NC(=O)c1c[c]ccc1 + [H]	470
cyclopropyl	CCC(NC(=O)c1ccccc1)C1CC1	CCC(NC(=O)c1c[c]ccc1)C1CC1 + [H]	471
amino	CCC(N)NC(=O)c1ccccc1	CCC(N)NC(=O)c1c[c]ccc1 + [H]	471
phenyl	CCC(NC(=O)c1ccccc1)c1ccccc1	CCC(NC(=O)c1c[c]ccc1)c1ccccc1 + [H]	472
ethyl	CCC(CC)NC(=O)c1ccccc1	CCC(CC)NC(=O)c1c[c]ccc1 + [H]	472
methyl	CCC(C)NC(=O)c1ccccc1	CCC(C)NC(=O)c1c[c]ccc1 + [H]	472
acetyl	CCC(NC(=O)c1ccccc1)C(C)=O	CCC(NC(=O)c1c[c]ccc1)C(C)=O + [H]	472
tert-butyl	CCC(NC(=O)c1ccccc1)C(C)(C)C	CCC(NC(=O)c1c[c]ccc1)C(C)(C)C + [H]	472
vinyl	C=CC(CC)NC(=O)c1ccccc1	C=CC(CC)NC(=O)c1c[c]ccc1 + [H]	472
acetoxy	CCC(NC(=O)c1ccccc1)OC(C)=O	CCC(NC(=O)c1c[c]ccc1)OC(C)=O + [H]	472
methoxycarbonyl	CCC(NC(=O)c1ccccc1)C(=O)OC	CCC(NC(=O)c1c[c]ccc1)C(=O)OC + [H]	472
formyl	CCC(C=O)NC(=O)c1ccccc1	CCC(C=O)NC(=O)c1c[c]ccc1 + [H]	472
H	CCCNC(=O)c1ccccc1	CCCNC(=O)c1c[c]ccc1 + [H]	472
methoxy	CCC(NC(=O)c1ccccc1)OC	CCC(NC(=O)c1c[c]ccc1)OC + [H]	472
ethynyl	C#CC(CC)NC(=O)c1ccccc1	C#CC(CC)NC(=O)c1c[c]ccc1 + [H]	472
acetamido	CCC(NC(C)=O)NC(=O)c1ccccc1	CCC(NC(C)=O)NC(=O)c1c[c]ccc1 + [H]	472
dimethylamino	CCC(NC(=O)c1ccccc1)N(C)C	CCC(NC(=O)c1c[c]ccc1)N(C)C + [H]	472
carboxy	CCC(NC(=O)c1ccccc1)C(=O)O	CCC(NC(=O)c1c[c]ccc1)C(=O)O + [H]	472
hydroxy	CCC(O)NC(=O)c1ccccc1	CCC(O)NC(=O)c1c[c]ccc1 + [H]	472
methylthio	CCC(NC(=O)c1ccccc1)SC	CCC(NC(=O)c1c[c]ccc1)SC + [H]	472
trifluoromethyl	CCC(NC(=O)c1ccccc1)C(F)(F)F	CCC(NC(=O)c1c[c]ccc1)C(F)(F)F + [H]	472
carbamoyl	CCC(NC(=O)c1ccccc1)C(N)=O	CCC(NC(=O)c1c[c]ccc1)C(N)=O + [H]	472
fluoro	CCC(F)NC(=O)c1ccccc1	CCC(F)NC(=O)c1c[c]ccc1 + [H]	472
bromo	CCC(Br)NC(=O)c1ccccc1	CCC(Br)NC(=O)c1c[c]ccc1 + [H]	473
chloro	CCC(Cl)NC(=O)c1ccccc1	CCC(Cl)NC(=O)c1c[c]ccc1 + [H]	473
cyano	CCC(C#N)NC(=O)c1ccccc1	CCC(C#N)NC(=O)c1c[c]ccc1 + [H]	473
mercapto	CCC(S)NC(=O)c1ccccc1	CCC(S)NC(=O)c1c[c]ccc1 + [H]	473
methylsulfonyl	CCC(NC(=O)c1ccccc1)S(C)(=O)=O	CCC(NC(=O)c1c[c]ccc1)S(C)(=O)=O + [H]	473
nitro	CCC(NC(=O)c1ccccc1)[N+](=O)[O-]	CCC(NC(=O)c1c[c]ccc1)[N+](=O)[O-] + [H]	473
hydroxymethyl	CCC(CO)NC(=O)c1ccccc1	CCC(CO)NC(=O)c1c[c]ccc1 + [H]	473

substituent	molecule	product	bond dissociation enthalpy (kJ/mol)
2-thienyl	O=C=C(F)Cc1cccs1	O=C=[C]F + [CH2]c1cccs1	323
cyano	N#CCC(F)=C=O	[CH2]C#N + O=C=[C]F	344
acetyl	CC(=O)CC(F)=C=O	[CH2]C(C)=O + O=C=[C]F	362
methoxycarbonyl	COC(=O)CC(F)=C=O	[CH2]C(=O)OC + O=C=[C]F	366
chloromethyl	O=C=C(F)CCCl	O=C=[C]F + [CH2]CCl	387
fluoromethyl	O=C=C(F)CCF	O=C=[C]F + [CH2]CF	391
allyl	C=CCCC(F)=C=O	[CH2]CC=C + O=C=[C]F	393
H	CC(F)=C=O	[CH3] + O=C=[C]F	393